Calculated reaction enthalpies from bond strengths (gas phase, 298.15 K, bond dissociation enthalpies in kcal/mol, ±0.6 kcal/mol)

OCCC(O)(O)Cc1ccc(Cl)cc1 + C → CC(O)(O)Cc1ccc(Cl)cc1 + CCO; broken C-C in OCCC(O)(O)Cc1ccc(Cl)cc1 91.5, C-H in C 104.7; formed C-C in CC(O)(O)Cc1ccc(Cl)cc1 89.6, C-H in CCO 101.9; ΔH 196.2 - 191.5 = 4.7 kcal/mol

C#CC(O)(CSC)OC + N → CON + C#CC(O)CSC; broken O-C in C#CC(O)(CSC)OC 77.1, N-H in N 107.2; formed O-N in CON 55.3, C-H in C#CC(O)CSC 82.0; ΔH 184.3 - 137.3 = 47.0 kcal/mol